Relaxed molecules, calculated positions (bohr). Atoms in no particular order

H1: at (4.125, -2.521, -0.827)
C2: at (0.704, -4.066, -2.313)
H3: at (0.320, 6.726, 1.414)
H4: at (-3.101, 6.805, -2.206)
H5: at (-2.299, 3.632, -2.820)
H6: at (-1.197, -1.580, -4.766)
H7: at (-2.752, -2.715, 1.560)
H8: at (2.051, -2.574, 5.781)
O9: at (-2.102, 0.972, 1.038)
H10: at (1.808, -0.263, -1.638)
C11: at (-0.856, 3.052, 1.914)
H12: at (-0.086, 6.076, -3.377)
C13: at (-1.475, -1.301, 2.337)
C14: at (-0.859, -3.518, -4.208)
H15: at (4.659, -3.256, 3.556)
C16: at (1.229, -2.059, 1.916)
H17: at (-1.831, -4.984, -5.244)
H18: at (-0.118, 2.911, 3.820)
H19: at (-1.855, -1.096, 4.359)
C20: at (-0.615, 5.139, 0.527)
C21: at (2.727, -2.658, 3.853)
H22: at (0.996, -6.023, -1.774)
C23: at (2.103, -2.122, -0.791)
C24: at (-1.577, 5.423, -2.113)

Bonds of each atom but hydrogen, with their lengths:
C2: C14 2.517, H22 2.051, C23 2.838
O9: C11 2.578, C13 2.692
C11: O9 2.578, H18 2.049, C20 2.517
C13: H7 2.058, O9 2.692, C16 2.840, H19 2.068
C14: C2 2.517, H6 2.045, H17 2.041
C16: C13 2.840, C21 2.521, C23 2.845
C20: H3 2.044, C11 2.517, C24 2.824
C21: H8 2.045, H15 2.044, C16 2.521
C23: H1 2.061, C2 2.838, H10 2.064, C16 2.845
C24: H4 2.059, H5 2.056, H12 2.061, C20 2.824

Double bonds: C2=C14, C11=C20, C16=C21

C11=C20 Z: O9 and C24 on the same side

SMILES: C=CCC(=C)CO/C=C\C

Atoms in the order of the SMILES: C14, C2, C23, C16, C21, C13, O9, C11, C20, C24


C1: at (-4.065, -6.445, 2.349)
H2: at (-6.111, -1.942, -7.236)
H3: at (2.175, 3.609, -2.891)
C4: at (-5.371, -4.539, 0.709)
H5: at (6.724, 8.467, 5.610)
H6: at (-2.294, -4.216, -1.870)
H7: at (2.472, 6.928, 4.332)
H8: at (-4.862, -8.092, -1.436)
S9: at (-2.450, -0.401, 0.582)
C10: at (-5.750, -7.307, 0.226)
C11: at (-3.839, -3.042, -1.165)
C12: at (4.165, 6.210, 3.449)
H13: at (10.109, 3.512, 0.186)
C14: at (8.699, 6.103, 2.966)
C15: at (-0.662, 0.981, -1.820)
H16: at (-7.034, -0.982, -2.813)
C17: at (8.450, 4.281, 1.095)
C18: at (3.942, 4.395, 1.561)
O19: at (1.536, 3.604, 1.003)
H20: at (-1.107, 0.468, -3.748)
H21: at (-3.289, -3.761, -6.266)
H22: at (10.549, 6.771, 3.509)
H23: at (5.878, 1.949, -1.032)
C24: at (-4.910, -2.630, -5.734)
H25: at (-6.940, -3.521, 1.538)
H26: at (-7.557, -8.126, 0.700)
C27: at (1.110, 2.717, -1.389)
H28: at (-4.730, -6.682, 4.261)
C29: at (6.546, 7.055, 4.146)
C30: at (6.072, 3.405, 0.384)
H31: at (-2.049, -6.646, 2.104)
C32: at (-5.411, -2.125, -3.319)

Bonds of each atom but hydrogen, with their lengths:
C1: C4 2.833, C10 2.844, H28 2.038, H31 2.041
C4: C1 2.833, C10 2.835, C11 2.846, H25 2.046
S9: C11 3.458, C15 3.298
C10: C1 2.844, C4 2.835, H8 2.041, H26 2.040
C11: C4 2.846, H6 2.065, S9 3.458, C32 2.820
C12: H7 2.040, C18 2.628, C29 2.621
C14: C17 2.623, H22 2.040, C29 2.633
C15: S9 3.298, H20 2.044, C27 2.518
C17: H13 2.042, C14 2.623, C30 2.632
C18: C12 2.628, O19 2.593, C30 2.627
O19: C18 2.593, C27 2.586
C24: H2 2.042, H21 2.047, C32 2.518
C27: H3 2.046, C15 2.518, O19 2.586
C29: H5 2.042, C12 2.621, C14 2.633
C30: C17 2.632, C18 2.627, H23 2.040
C32: C11 2.820, H16 2.049, C24 2.518

Double bonds: C15=C27, C24=C32
Aromatic bonds: C12:C18, C12:C29, C14:C17, C14:C29, C17:C30, C18:C30

C11 [C@@H]: H6, S9, C4 clockwise seen from C32
C15=C27 Z: S9 and O19 on the same side

SMILES: C=C[C@@H](S/C=C\Oc1ccccc1)C1CC1

Atoms in the order of the SMILES: C24, C32, C11, S9, C15, C27, O19, C18, C12, C29, C14, C17, C30, C4, C10, C1


H1: at (-1.458, 4.575, -5.372)
H2: at (5.141, -7.064, 2.905)
O3: at (-2.350, 3.314, 0.798)
H4: at (-1.026, -3.051, -2.732)
C5: at (-3.075, 7.169, -2.825)
C6: at (-1.926, 5.019, -3.432)
O7: at (2.904, -3.887, 3.457)
H8: at (0.866, 3.153, -1.129)
H9: at (4.928, -5.816, 6.034)
C10: at (-0.678, -1.379, -1.613)
C11: at (-1.157, 3.068, -1.527)
O12: at (1.304, -5.987, 0.132)
C13: at (0.629, -1.539, 0.547)
H14: at (-3.510, 7.635, -0.885)
O15: at (-1.687, 0.696, -2.687)
H16: at (-3.585, 8.522, -4.266)
C17: at (1.599, -4.034, 1.277)
C18: at (3.895, -6.247, 4.320)
H19: at (-4.141, 3.395, 0.494)
H20: at (2.368, -7.564, 4.706)
H21: at (0.957, 0.032, 1.800)

Bonds of each atom but hydrogen, with their lengths:
O3: C11 2.625, H19 1.818
C5: C6 2.512, H14 2.042, H16 2.041
C6: H1 2.044, C5 2.512, C11 2.833
O7: C17 2.545, C18 2.701
C10: H4 2.042, C13 2.530, O15 2.545
C11: O3 2.625, C6 2.833, H8 2.064, O15 2.693
O12: C17 2.283
C13: C10 2.530, C17 2.775, H21 2.036
O15: C10 2.545, C11 2.693
C17: O7 2.545, O12 2.283, C13 2.775
C18: H2 2.055, O7 2.701, H9 2.047, H20 2.053

Double bonds: C5=C6, C10=C13, O12=C17

C11 [C@@H]: H8, O3, O15 clockwise seen from C6
C10=C13 E: O15 and C17 on opposite sides

SMILES: C=C[C@@H](O)O/C=C/C(=O)OC

Atoms in the order of the SMILES: C5, C6, C11, O3, O15, C10, C13, C17, O12, O7, C18


C1: at (-2.179, -1.661, -0.474)
H2: at (1.550, 4.453, -3.569)
C3: at (-4.270, -1.073, 1.310)
H4: at (4.805, 3.812, -8.225)
H5: at (0.288, 1.827, 6.125)
H6: at (-0.108, -4.028, 3.649)
H7: at (0.014, 2.473, -5.717)
H8: at (6.822, 2.663, -4.322)
C9: at (1.598, 2.563, -4.406)
O10: at (2.856, -0.439, -1.252)
Si11: at (4.722, 2.074, -6.043)
H12: at (-1.145, 3.269, 3.491)
H13: at (-5.608, -2.635, 1.310)
C14: at (-1.502, -3.659, 5.118)
O15: at (-1.292, 0.541, -1.625)
C16: at (1.217, 0.697, -2.315)
P17: at (-3.199, -0.677, 4.649)
H18: at (-5.230, 0.658, 0.756)
O19: at (-1.329, -3.695, -0.941)
H20: at (4.902, -0.552, -6.943)
H21: at (-0.553, -3.565, 6.944)
H22: at (-2.843, -5.218, 5.179)
H23: at (0.985, 0.699, 3.053)
C24: at (-0.500, 1.470, 4.256)

Bonds of each atom but hydrogen, with their lengths:
C1: C3 2.811, O15 2.638, O19 2.253
C3: C1 2.811, H13 2.057, P17 3.529, H18 2.055
C9: H2 2.068, H7 2.058, Si11 3.561, C16 2.828
O10: C16 2.260
Si11: H4 2.791, H8 2.778, C9 3.561, H20 2.782
C14: H6 2.058, P17 3.463, H21 2.060, H22 2.057
O15: C1 2.638, C16 2.607
C16: C9 2.828, O10 2.260, O15 2.607
P17: C3 3.529, C14 3.463, C24 3.471
O19: C1 2.253
C24: H5 2.060, H12 2.059, P17 3.471, H23 2.061

Double bonds: C1=O19, O10=C16

SMILES: CP(C)CC(=O)OC(=O)C[SiH3]

Atoms in the order of the SMILES: C24, P17, C14, C3, C1, O19, O15, C16, O10, C9, Si11